# Bonds broken and formed, computed (gas phase, 298.15 K, bond dissociation enthalpies in kcal/mol, ±0.5 kcal/mol)

C#CC(C)OC(C)=O + Br -> C#CC(C)Br + CC(=O)O: ΔH -3.4 kcal/mol
  broken: C-O in C#CC(C)OC(C)=O 75.7, Br-H in Br 87.2
  formed: C-Br in C#CC(C)Br 57.0, O-H in CC(=O)O 109.3

C#CC(CCC(C)=O)OC(C)=O + Cl -> C#CC(CCCl)OC(C)=O + CC=O: ΔH 14.4 kcal/mol
  broken: C-C in C#CC(CCC(C)=O)OC(C)=O 85.5, Cl-H in Cl 103.0
  formed: C-Cl in C#CC(CCCl)OC(C)=O 85.0, C-H in CC=O 89.1